## Conformers (computed, gas phase, atoms numbered as in the SMILES, hydrogens last, ±0.4 kJ/mol)

### CN(C)[C@]12CCC[C@@]13CCC[C@]3(NN)CC2

conformer	shape	relative energy (kJ/mol)
1	C1-N2-C4-C5 152°; C11-C12-N13-N14 -74°; C12-N13-N14-H36 -29°	0.0
2	C1-N2-C4-C5 -76°; C11-C12-N13-N14 -78°; C12-N13-N14-H36 -94°	3.3
3	C1-N2-C4-C5 153°; C11-C12-N13-N14 -73°; C12-N13-N14-H36 93°	5.2

### CN(C)[C@]12CCC[C@@]13CCC[C@@]3(NN)CC2

conformer	shape	relative energy (kJ/mol)
1	C1-N2-C4-C5 -101°; C11-C12-N13-N14 66°; C12-N13-N14-H36 90°; hydrogen bond N13-H···N2 2.26 Å	0.0
2	C1-N2-C4-C5 66°; C11-C12-N13-N14 -64°; C12-N13-N14-H36 98°	0.3
3	C1-N2-C4-C5 61°; C11-C12-N13-N14 57°; C12-N13-N14-H36 88°; hydrogen bond N13-H···N2 2.22 Å	3.9
4	C1-N2-C4-C5 -54°; C11-C12-N13-N14 -46°; C12-N13-N14-H36 -83°	12.1
5	C1-N2-C4-C5 67°; C11-C12-N13-N14 161°; C12-N13-N14-H36 -94°; hydrogen bond N14-H···N2 1.99 Å	14.3